Conformers (calculated, gas phase, atoms numbered as in the SMILES, hydrogens last, ±0.1 kcal/mol):

**C[Si](C)(C)[C@@]1(C#N)N[C@@H](S(C)(=O)=O)CO1**

| conformer | shape | relative energy (kcal/mol) |
| --- | --- | --- |
| 1 | C1-Si2-C5-C6 -54°; N8-C9-S10-C11 -72°; hydrogen bond N8-H···O13 2.28 Å | 0.00 |
| 2 | C1-Si2-C5-C6 176°; N8-C9-S10-C11 54° | 1.07 |
| 3 | C1-Si2-C5-C6 56°; N8-C9-S10-C11 92°; hydrogen bond N8-H···O13 2.18 Å | 2.14 |
| 4 | C1-Si2-C5-C6 -179°; N8-C9-S10-C11 -149°; hydrogen bond N8-H···O12 2.21 Å | 2.52 |
| 5 | C1-Si2-C5-C6 -54°; N8-C9-S10-C11 174° | 3.55 |

**C[Si](C)(C)[C@@]1(C#N)N[C@H](S(C)(=O)=O)CO1**

| conformer | shape | relative energy (kcal/mol) |
| --- | --- | --- |
| 1 | C1-Si2-C5-C6 -179°; N8-C9-S10-C11 -48° | 0.00 |
| 2 | C1-Si2-C5-C6 63°; N8-C9-S10-C11 55° | 2.17 |
| 3 | C1-Si2-C5-C6 65°; N8-C9-S10-C11 70° | 2.70 |
| 4 | C1-Si2-C5-C6 -65°; N8-C9-S10-C11 -73° | 2.75 |
| 5 | C1-Si2-C5-C6 54°; N8-C9-S10-C11 -49° | 3.73 |

**C=CCc1cc(=O)cco1**

| conformer | shape | relative energy (kcal/mol) |
| --- | --- | --- |
| 1 | C1-C2-C3-C4 117°; C2-C3-C4-C5 -15° | 0.00 |
| 2 | C1-C2-C3-C4 -122°; C2-C3-C4-C5 114° | 0.22 |
| 3 | C1-C2-C3-C4 6°; C2-C3-C4-C5 -104° | 0.46 |

**CS(=O)(=O)NC(=S)NC1CCC1**

| conformer | shape | relative energy (kcal/mol) |
| --- | --- | --- |
| 1 | C1-S2-N5-C6 63°; S2-N5-C6-S7 -151°; N5-C6-N8-C9 178°; C6-N8-C9-C10 172°; hydrogen bond N8-H···O4 1.99 Å | 0.00 |
| 2 | C1-S2-N5-C6 -63°; S2-N5-C6-S7 147°; N5-C6-N8-C9 -180°; C6-N8-C9-C10 177°; hydrogen bond N8-H···O4 1.99 Å | 0.31 |
| 3 | C1-S2-N5-C6 -62°; S2-N5-C6-S7 149°; N5-C6-N8-C9 -179°; C6-N8-C9-C10 -175°; hydrogen bond N8-H···O3 1.99 Å | 1.46 |
| 4 | C1-S2-N5-C6 63°; S2-N5-C6-S7 -150°; N5-C6-N8-C9 179°; C6-N8-C9-C10 -81°; hydrogen bond N8-H···O4 1.98 Å | 1.46 |
| 5 | C1-S2-N5-C6 61°; S2-N5-C6-S7 -147°; N5-C6-N8-C9 -179°; C6-N8-C9-C10 55°; hydrogen bond N8-H···O3 1.96 Å | 2.64 |

**NCCC[C@@H](Br)[N+](=O)[O-]**

| conformer | shape | relative energy (kcal/mol) |
| --- | --- | --- |
| 1 | H10-N1-C2-C3 177°; N1-C2-C3-C4 -50°; C2-C3-C4-C5 -51°; C3-C4-C5-Br6 -177°; C4-C5-N7-O8 -51° | 0.00 |
| 2 | H10-N1-C2-C3 177°; N1-C2-C3-C4 -68°; C2-C3-C4-C5 68°; C3-C4-C5-Br6 64°; C4-C5-N7-O8 130° | 0.37 |
| 3 | H10-N1-C2-C3 73°; N1-C2-C3-C4 63°; C2-C3-C4-C5 -176°; C3-C4-C5-Br6 -179°; C4-C5-N7-O8 126° | 0.44 |
| 4 | H10-N1-C2-C3 175°; N1-C2-C3-C4 -60°; C2-C3-C4-C5 -178°; C3-C4-C5-Br6 -179°; C4-C5-N7-O8 -52° | 0.81 |
| 5 | H10-N1-C2-C3 59°; N1-C2-C3-C4 -180°; C2-C3-C4-C5 -179°; C3-C4-C5-Br6 179°; C4-C5-N7-O8 -50° | 1.26 |

**O=S(=O)(Nc1cnc[nH]1)[C@@]12CCC[C@@H]1C[C@@H](CCO)C2**

| conformer | shape | relative energy (kcal/mol) |
| --- | --- | --- |
| 1 | O1-S2-N4-C5 -31°; S2-N4-C5-C6 -135°; O1-S2-C10-C11 -176°; C15-C16-C17-C18 179°; C16-C17-C18-O19 58°; hydrogen bond N9-H···O1 2.23 Å | 0.00 |
| 2 | O1-S2-N4-C5 -157°; S2-N4-C5-C6 -141°; O1-S2-C10-C11 76°; C15-C16-C17-C18 -61°; C16-C17-C18-O19 -58°; hydrogen bond N9-H···O3 2.18 Å | 0.03 |
| 3 | O1-S2-N4-C5 -162°; S2-N4-C5-C6 -145°; O1-S2-C10-C11 75°; C15-C16-C17-C18 44°; C16-C17-C18-O19 59°; hydrogen bond N4-H···O19 2.10 Å; hydrogen bond N9-H···O3 2.11 Å | 0.20 |
| 4 | O1-S2-N4-C5 160°; S2-N4-C5-C6 136°; O1-S2-C10-C11 -176°; C15-C16-C17-C18 -179°; C16-C17-C18-O19 180°; hydrogen bond N9-H···O3 2.23 Å | 0.98 |
| 5 | O1-S2-N4-C5 -179°; S2-N4-C5-C6 122°; O1-S2-C10-C11 -177°; C15-C16-C17-C18 -176°; C16-C17-C18-O19 -68° | 1.72 |